Geometry (computed, gas phase, Å, at the energy minimum)

**c1ncnc(CCCc2nc3c(s2)CNCC3)n1, C12H15N5S**

Rotational constants (GHz): 0.591, 0.398, 0.292

33
c1ncnc(CCCc2nc3c(s2)CNCC3)n1 C12H15N5S
C -1.06 0.59 -3.04
C -2.72 1.02 -1.33
C -0.85 -0.63 -0.90
C 1.96 0.27 1.21
H -2.47 2.07 -1.12
C 0.83 -0.92 3.17
H 0.37 0.04 3.42
C 0.97 2.03 0.22
C 2.10 -0.68 2.35
H -1.02 -2.03 3.17
H -2.98 -0.08 -3.01
C -0.20 -1.82 2.48
H 2.87 -0.27 3.01
H -3.78 0.90 -1.12
H 0.26 -2.77 2.21
H 0.66 -0.57 -2.40
N 1.07 1.26 1.30
H 1.11 -1.40 4.11
N -0.21 -1.40 0.05
H 2.49 -1.62 1.96
C -0.75 -1.22 1.22
N 2.78 0.09 0.16
H -0.94 0.51 -4.12
H 3.24 0.83 -1.70
C 2.59 0.94 -0.84
N 1.69 1.92 -0.89
S -2.09 -0.13 1.24
N -2.49 0.76 -2.74
H 0.23 2.83 0.26
H -0.74 -1.55 -2.82
H -0.55 1.50 -2.72
C -0.43 -0.62 -2.34
C -1.90 0.12 -0.45

**COC(=O)[C@]1(/C=N/[C@H]2CCCO2)CCC[C@@](O)(C(C)C)[C@H]1C, C17H29NO4**

Rotational constants (GHz): 0.499, 0.171, 0.156

51
COC(=O)[C@]1(/C=N/[C@H]2CCCO2)CCC[C@@](O)(C(C)C)[C@H]1C C17H29NO4
C -3.36 -1.08 2.08
H -3.51 -0.84 1.03
H -2.82 0.91 2.67
H 3.82 -2.56 0.57
C 1.32 0.92 2.28
C -2.40 -0.42 4.28
H 1.81 -0.02 2.50
C 0.40 0.16 0.05
N 1.02 1.33 -1.99
H 2.59 -0.35 -5.60
C 0.30 0.46 -1.43
H 2.85 0.69 -3.44
C -1.03 0.16 0.65
O 2.24 -1.35 0.34
C -2.42 -0.10 2.79
C -0.09 0.90 2.87
H -2.83 1.37 0.58
H -3.42 -0.50 4.66
H -0.42 -0.15 -1.99
H -4.34 -1.06 2.56
H -1.89 -1.37 4.46
H 2.65 -3.12 -0.66
C -1.00 -0.11 2.17
C 2.21 1.24 -4.13
H 0.82 -1.14 -4.11
H 2.72 2.15 -4.41
H -1.55 -0.68 0.17
H 0.93 2.16 0.55
H -0.73 -2.01 1.77
C 1.81 0.36 -5.31
H 2.31 1.11 0.36
H -0.55 1.89 2.81
H 1.55 0.97 -6.18
C -1.78 1.44 0.29
H -2.98 -2.10 2.15
O 0.28 -2.24 -0.26
C 1.30 1.16 0.78
H -1.75 1.62 -0.78
C 2.77 -2.67 0.33
C 0.56 -0.32 -4.77
H 0.55 2.57 -3.56
H -1.36 2.32 0.78
C 0.94 -1.27 0.06
H -0.12 -0.68 -5.54
H -1.89 0.35 4.86
H 1.90 1.71 2.76
O -0.38 -1.38 2.41
H 2.27 -3.29 1.07
O -0.11 0.72 -4.05
H -0.03 0.63 3.93
C 0.87 1.53 -3.42